Isomers, calculated (isolated molecules, 298.15 K)

C16H19N5 (±0.3 kcal/mol)

isomer: relative enthalpy (kcal/mol)
C(#C[C@]12CCNC[C@@H]1CCNC2)n1cnc2ccncc21: 0.0
C(#C[C@]12CCNC[C@H]1CCNC2)n1cnc2ccncc21: 3.1

C12H14N4O5 (±0.9 kcal/mol)

CO[C@H]1[C@H](Oc2ccc3n[nH]nc3c2)COCN1C(=O)O: 0.0
C=C[C@H]1NCC[C@@]1(C(C)=O)C(=O)Nc1nc(C(=O)O)no1: 1.6
O=C[C@]1(/N=C/c2cnoc2)CN(C(=O)/C=N/O)C[C@H]1CO: 66.0
OCCc1ccc(OCCOc2cnno2)nc1/C=N/O: 70.9

C6H9N3O2 (±0.2 kcal/mol)

CO/C(CC#N)=N/CC(N)=O: 0.0
CO/C(CC#N)=N\CC(N)=O: 3.2

C14H20N6OS (±0.3 kcal/mol)

N#C/C(S)=C/n1nnnc1OCN[C@]12CCCC[C@H]1CCC2: 0.0
N#C/C(S)=C/n1nnnc1OCN[C@]12CCCC[C@@H]1CCC2: 0.0
N#C/C(S)=C\n1nnnc1OCN[C@]12CCCC[C@H]1CCC2: 2.3
N#C/C(S)=C\n1nnnc1OCN[C@]12CCCC[C@@H]1CCC2: 5.0